# Reaction thermochemistry, computed (isolated molecules, 298.15 K, ±0.9 kcal/mol)

reaction,reaction enthalpy (kcal/mol)
O=C(NC(CO)c1cccc([N+](=O)[O-])c1)c1ccccc1 + water (O) → O=C(NC(CO)c1ccccc1)c1ccccc1 + nitric acid (O[N+](=O)[O-]),29.9
O=C(NC(Cl)(CO)c1ccccc1)c1ccccc1 + hydrogen chloride (Cl) → O=C(NC(CO)c1ccccc1)c1ccccc1 + chlorine (ClCl),28.1
COC(=O)C(Cl)NC(=O)c1ccccc1 + water (O) → O=C(NC(Cl)C(=O)O)c1ccccc1 + methanol (CO),5.8
NC(Cl)C(=O)O + benzoic acid (O=C(O)c1ccccc1) → O=C(NC(Cl)C(=O)O)c1ccccc1 + water (O),-0.9